**Deprotonation enthalpies (computed, gas phase, 298.15 K, from a machine-learned potential, ±0.02 eV)**

C=COCC=CC(=O)O

ion formed,atom,deprotonation enthalpy (eV)
C=COCC=CC(=O)[O-],O,14.733

C=COCC=CC(C)=O

ion formed,atom,deprotonation enthalpy (eV)
C=COCC=CC([CH2-])=O,C,15.565

C=COCC=CC(N)=O

ion formed,atom,deprotonation enthalpy (eV)
C=COCC=CC([NH-])=O,N,15.398